Calculated positions (Å), relaxed positions (Å), forces (meV/Å, ±9) and work on the way back, half of force times distance (meV), distorted molecules. Atoms in the order of the SMILES, hydrogens last

C=C/C=C(\OC(C)=O)C(=O)CC=C

atom x y z x0 y0 z0 Fx Fy Fz work
C1 -1.707 2.203 -2.512 -1.700 2.163 -2.452 1012 -95 6731 207
C2 -0.765 1.280 -2.092 -0.771 1.291 -2.038 -1817 4751 3859 136
C3 -0.218 1.297 -0.647 -0.365 1.190 -0.653 -3647 66 -1845 270
C4 0.555 0.331 -0.173 0.546 0.321 -0.192 848 -1266 -1918 21
O5 1.222 -0.557 -1.136 1.232 -0.500 -1.068 -1558 1354 1279 74
C6 0.915 -1.905 -1.007 1.006 -1.839 -0.908 1021 2124 2540 242
C7 2.123 -2.525 -1.778 2.032 -2.632 -1.648 -7342 -7756 8823 1323
O8 0.056 -2.250 -0.192 0.092 -2.269 -0.263 1903 -403 -2755 136
C9 0.972 0.130 1.217 0.985 0.207 1.224 -2120 4144 -215 145
O10 1.793 -0.656 1.449 1.875 -0.568 1.511 3209 -3414 1495 28
C11 0.394 1.107 2.270 0.319 1.068 2.274 -3601 -4088 -2193 210
C12 -1.003 0.473 2.707 -1.049 0.592 2.684 3490 9356 3441 437
C13 -1.624 -0.445 2.205 -1.645 -0.522 2.261 -5707 -9187 -2744 337
H14 -2.030 2.225 -3.455 -1.995 2.221 -3.489 -1318 121 -3463 36
H15 -2.286 2.910 -1.670 -2.186 2.834 -1.755 1828 -1839 -2500 268
H16 -0.341 0.643 -2.721 -0.295 0.626 -2.746 1746 -2589 -2715 96
H17 -0.914 1.874 0.025 -0.838 1.851 0.059 1434 -333 -466 50
H18 1.705 -3.673 -1.676 1.741 -3.675 -1.670 1498 2227 -953 22
H19 2.125 -2.259 -2.646 2.155 -2.244 -2.655 337 3102 -9704 72
H20 2.968 -2.544 -1.258 2.984 -2.522 -1.129 3307 680 2184 175
H21 0.239 2.055 1.878 0.260 2.102 1.927 -143 1759 -427 29
H22 0.903 1.043 3.128 0.982 1.060 3.140 2612 259 2851 122
H23 -1.608 1.130 3.394 -1.553 1.224 3.405 1125 -545 -284 4
H24 -1.162 -1.160 1.504 -1.188 -1.193 1.546 -446 421 79 1
H25 -2.669 -0.830 2.636 -2.623 -0.787 2.636 2328 1154 -1102 78

Sum of the work: 4518 meV. Energy above the relaxed shape: 4495 meV

COC(=O)/C=N\C(=O)CSC

atom x y z x0 y0 z0 Fx Fy Fz work
C1 1.936 -1.905 2.148 1.844 -1.875 2.172 -1787 2185 2377 144
O2 2.077 -0.582 1.579 2.093 -0.589 1.586 2490 -269 1839 27
C3 1.380 -0.272 0.563 1.330 -0.310 0.526 -6108 -5027 -3058 305
O4 0.450 -1.041 0.091 0.495 -1.039 0.064 3178 2483 1486 54
C5 1.672 0.985 -0.015 1.691 1.050 -0.006 2352 4562 -87 170
N6 1.233 1.722 -0.973 1.142 1.609 -0.995 -2414 -2914 -782 283
C7 0.038 1.068 -1.795 0.100 1.067 -1.776 4172 158 -720 122
O8 0.301 0.335 -2.738 0.310 0.322 -2.699 -1009 1340 1959 25
C9 -1.209 1.739 -1.432 -1.243 1.703 -1.492 -2229 -308 -1959 102
S10 -1.944 1.261 0.100 -1.942 1.285 0.118 -213 7 1328 12
C11 -2.596 -0.408 -0.236 -2.559 -0.365 -0.256 -1803 1908 720 0
H12 2.002 -2.641 1.428 2.046 -2.659 1.447 687 -1441 -1328 15
H13 2.521 -1.964 3.081 2.518 -1.945 3.016 473 51 -1149 37
H14 0.920 -1.905 2.533 0.809 -1.941 2.495 -318 -382 -174 28
H15 2.474 1.523 0.531 2.498 1.562 0.509 -207 -543 -101 -12
H16 -1.936 1.402 -2.203 -1.930 1.412 -2.283 308 329 179 -5
H17 -1.169 2.839 -1.540 -1.121 2.785 -1.497 363 -595 429 34
H18 -3.046 -0.711 0.738 -3.028 -0.733 0.654 267 113 -906 39
H19 -3.337 -0.345 -1.041 -3.305 -0.314 -1.046 -33 -72 385 -3
H20 -1.830 -1.028 -0.518 -1.745 -1.027 -0.535 1830 -1585 -439 81

Sum of the work: 1460 meV. Energy above the relaxed shape: 1518 meV